Distorted molecules: computed positions (Å) and forces (meV/Å, ±9); atoms in the order of the SMILES, hydrogens last

C=C[C@H](O/C=C/CN)S(C)(=O)=O

Energy above the relaxed shape: 4527 meV

{"atoms": ["C", "C", "C", "O", "C", "C", "C", "N", "S", "C", "O", "O", "H", "H", "H", "H", "H", "H", "H", "H", "H", "H", "H", "H", "H"],
 "positions": [[2.176, -0.148, 2.641], [0.743, -0.025, 2.636], [0.062, -0.057, 1.194], [0.948, -0.121, 0.13], [0.742, -0.802, -0.99], [-0.375, -1.333, -1.455], [-0.553, -1.946, -2.687], [-1.391, -1.372, -3.699], [-0.992, 1.48, 1.155], [0.126, 2.714, 0.989], [-1.755, 1.245, -0.293], [-1.831, 1.48, 2.297], [2.487, -0.065, 3.621], [2.629, -0.313, 1.754], [0.197, 0.049, 3.39], [-0.659, -0.793, 1.218], [1.503, -0.906, -1.638], [-1.243, -1.104, -0.924], [-0.976, -3.056, -2.524], [0.411, -2.203, -3.19], [-2.312, -1.428, -3.26], [-1.13, -0.546, -3.787], [0.905, 2.665, 0.244], [0.59, 2.743, 2.052], [-0.394, 3.563, 0.932]],
 "forces": [[-7736.0, 908.0, 1820.0], [8903.0, -1387.0, -9750.0], [1134.0, 2111.0, 2393.0], [1110.0, 1255.0, 2067.0], [-3000.0, -980.0, -241.0], [-151.0, 2174.0, 2923.0], [1100.0, -6165.0, -3300.0], [-3761.0, -8901.0, 1850.0], [-3608.0, -5194.0, -8458.0], [3434.0, -651.0, 3374.0], [2968.0, 1542.0, 5469.0], [25.0, 839.0, 1295.0], [1829.0, -118.0, 1441.0], [1891.0, -334.0, -2229.0], [-4645.0, 781.0, 6431.0], [-1704.0, -1766.0, -394.0], [3501.0, 140.0, -1360.0], [-1532.0, 117.0, 945.0], [709.0, 2151.0, -173.0], [-250.0, 392.0, 501.0], [33.0, 664.0, -821.0], [2340.0, 9606.0, -1284.0], [-228.0, -653.0, -282.0], [-296.0, 20.0, -1680.0], [-2065.0, 3450.0, -537.0]]}

Cc1ccc([C@H]2C[C@H]2c2ccco2)cc1

Energy above the relaxed shape: 619 meV

{"atoms": ["C", "C", "C", "C", "C", "C", "C", "C", "C", "C", "C", "C", "O", "C", "C", "H", "H", "H", "H", "H", "H", "H", "H", "H", "H", "H", "H", "H", "H"],
 "positions": [[1.728, -3.527, -1.263], [1.473, -2.193, -0.621], [2.074, -1.035, -1.107], [1.851, 0.198, -0.5], [1.022, 0.305, 0.613], [0.786, 1.614, 1.283], [0.551, 2.854, 0.472], [-0.628, 2.318, 1.349], [-1.676, 1.592, 0.512], [-2.045, 1.538, -0.793], [-3.164, 0.646, -0.864], [-3.39, 0.231, 0.404], [-2.495, 0.794, 1.261], [0.416, -0.854, 1.101], [0.639, -2.082, 0.494], [2.012, -3.41, -2.308], [2.536, -4.056, -0.756], [0.842, -4.158, -1.22], [2.719, -1.094, -1.974], [2.326, 1.085, -0.897], [1.313, 1.754, 2.219], [0.531, 2.737, -0.602], [0.959, 3.789, 0.823], [-0.898, 2.768, 2.143], [-1.578, 2.065, -1.605], [-3.72, 0.358, -1.737], [-4.118, -0.423, 0.849], [-0.249, -0.784, 1.951], [0.149, -2.966, 0.881]],
 "forces": [[9.0, -1.0, -14.0], [-19.0, 22.0, 32.0], [-12.0, 2.0, 13.0], [-14.0, 47.0, 25.0], [-305.0, -17.0, 103.0], [-708.0, 933.0, 478.0], [-603.0, -75.0, 1322.0], [2756.0, -4788.0, -8738.0], [504.0, 902.0, 1556.0], [184.0, 110.0, 3.0], [47.0, -48.0, 50.0], [-59.0, -58.0, 55.0], [-181.0, -94.0, -143.0], [19.0, -16.0, 3.0], [19.0, -15.0, -31.0], [2.0, -2.0, 4.0], [-3.0, 1.0, 3.0], [-8.0, -7.0, 4.0], [7.0, 4.0, -3.0], [7.0, 15.0, -12.0], [215.0, -5.0, -64.0], [-330.0, 1.0, 51.0], [230.0, -21.0, -71.0], [-1758.0, 3087.0, 5411.0], [-24.0, 21.0, -4.0], [9.0, 1.0, -9.0], [25.0, 5.0, -24.0], [-9.0, 0.0, -1.0], [0.0, -2.0, 1.0]]}

C=CC/C(CB(O)O)=N\C

Energy above the relaxed shape: 496 meV

{"atoms": ["C", "C", "C", "C", "C", "B", "O", "O", "N", "C", "H", "H", "H", "H", "H", "H", "H", "H", "H", "H", "H", "H"],
 "positions": [[-1.328, -2.484, -1.413], [-1.434, -1.18, -1.165], [-1.399, -0.582, 0.212], [-0.141, 0.364, 0.351], [1.005, -0.423, 1.056], [2.401, 0.33, 1.112], [2.581, 1.59, 0.661], [3.446, -0.362, 1.656], [-0.018, 1.47, -0.026], [-1.088, 2.167, -0.71], [-1.228, -3.202, -0.608], [-1.342, -2.867, -2.422], [-1.526, -0.485, -1.992], [-2.294, 0.014, 0.387], [-1.382, -1.381, 0.952], [1.14, -1.401, 0.581], [0.701, -0.672, 2.079], [1.719, 1.897, 0.311], [4.245, 0.17, 1.652], [-2.05, 1.654, -0.706], [-1.212, 3.147, -0.253], [-0.788, 2.329, -1.745]],
 "forces": [[10.0, -28.0, -21.0], [3.0, 103.0, 124.0], [308.0, 880.0, -335.0], [-729.0, -9912.0, 3495.0], [-130.0, 892.0, -371.0], [-41.0, -267.0, 103.0], [-42.0, 99.0, -54.0], [83.0, 31.0, 6.0], [518.0, 7514.0, -2695.0], [-10.0, 391.0, -161.0], [4.0, 4.0, 2.0], [0.0, -5.0, -3.0], [-6.0, -19.0, -15.0], [-126.0, -75.0, -7.0], [232.0, 163.0, 54.0], [-151.0, 129.0, -128.0], [-127.0, 118.0, -73.0], [103.0, 31.0, 21.0], [32.0, 2.0, 10.0], [78.0, -31.0, 34.0], [-7.0, -22.0, -20.0], [-5.0, 1.0, 33.0]]}